**Heats of reaction (computed, isolated molecules, 298.15 K, ±3 kJ/mol)**

reaction: type | reaction enthalpy (kJ/mol) | ΔG (kJ/mol)
CSc1ccnc(-c2ccccc2)n1 + nitric acid (O[N+](=O)[O-]) → CSc1ccnc(-c2ccccc2[N+](=O)[O-])n1 + water (O): nitration of the aromatic ring with nitric acid | -110 | -101
CSc1ccnc(C(C)(C)C)n1 + methane (C) → isobutane (CC(C)C) + CSc1ccnc(C)n1: exchange of groups with methane | 18 | 7
CSc1ccnc(C(C)=O)n1 + chlorine (ClCl) → CSc1nc(C(C)=O)ncc1Cl + hydrogen chloride (Cl): chlorination of the aromatic ring | -116 | -113